**Conformers, calculated (gas phase, atoms numbered as in the SMILES, hydrogens last, from a machine-learned potential, ±0.1 kcal/mol)**

OCC[C@@H]1CCCC[C@H](/C=C/c2ccccc2)C1:

{"conformer": "1", "shape": "H19-O1-C2-C3 -180°; O1-C2-C3-C4 64°; C2-C3-C4-C5 -162°; C8-C9-C10-C11 115°; C10-C11-C12-C13 168°", "delta_e_kcal_per_mol": 0.00}
{"conformer": "2", "shape": "H19-O1-C2-C3 -179°; O1-C2-C3-C4 -58°; C2-C3-C4-C5 -56°; C8-C9-C10-C11 122°; C10-C11-C12-C13 20°", "delta_e_kcal_per_mol": 0.17}
{"conformer": "3", "shape": "H19-O1-C2-C3 -62°; O1-C2-C3-C4 -56°; C2-C3-C4-C5 -55°; C8-C9-C10-C11 115°; C10-C11-C12-C13 -12°", "delta_e_kcal_per_mol": 0.23}
{"conformer": "4", "shape": "H19-O1-C2-C3 -178°; O1-C2-C3-C4 -57°; C2-C3-C4-C5 -64°; C8-C9-C10-C11 120°; C10-C11-C12-C13 163°", "delta_e_kcal_per_mol": 0.73}
{"conformer": "5", "shape": "H19-O1-C2-C3 67°; O1-C2-C3-C4 -64°; C2-C3-C4-C5 -69°; C8-C9-C10-C11 122°; C10-C11-C12-C13 19°", "delta_e_kcal_per_mol": 0.93}

OCC[C@@H]1CCCC[C@H](/C=C\c2ccccc2)C1:

{"conformer": "1", "shape": "H19-O1-C2-C3 62°; O1-C2-C3-C4 54°; C2-C3-C4-C5 -179°; C8-C9-C10-C11 133°; C10-C11-C12-C13 -138°", "delta_e_kcal_per_mol": 0.00}
{"conformer": "2", "shape": "H19-O1-C2-C3 62°; O1-C2-C3-C4 63°; C2-C3-C4-C5 -161°; C8-C9-C10-C11 165°; C10-C11-C12-C13 131°", "delta_e_kcal_per_mol": 0.15}
{"conformer": "3", "shape": "H19-O1-C2-C3 -178°; O1-C2-C3-C4 -58°; C2-C3-C4-C5 -55°; C8-C9-C10-C11 111°; C10-C11-C12-C13 139°", "delta_e_kcal_per_mol": 0.19}
{"conformer": "4", "shape": "H19-O1-C2-C3 -58°; O1-C2-C3-C4 -176°; C2-C3-C4-C5 -160°; C8-C9-C10-C11 161°; C10-C11-C12-C13 123°", "delta_e_kcal_per_mol": 0.69}
{"conformer": "5", "shape": "H19-O1-C2-C3 179°; O1-C2-C3-C4 176°; C2-C3-C4-C5 -76°; C8-C9-C10-C11 107°; C10-C11-C12-C13 -40°", "delta_e_kcal_per_mol": 0.85}